Isomers of C18H26O4 (calculated, isolated molecules, 298.15 K, from a machine-learned potential, ±4 kJ/mol)

isomer,enthalpy above the lowest of these (kJ/mol)
C=C[C@@]1(O)CC[C@](C(=O)O)(C(=O)[C@H]2CC[C@@H]3CCC[C@@H]32)CC1,0
COc1cc(OC[C@H]2CC[C@@H]3CCCCC[C@H]3C2)oc1C=O,175